Computed vibrations (gas phase, harmonic)

C=C[C@H](OC)O/C=C\CO, C7H12O3

Vibrational wavenumbers, cm⁻¹: 22, 50, 88, 102, 125, 159, 172, 234, 264, 286, 318, 335, 431, 532, 560, 576, 627, 763, 795, 917, 951, 952, 961, 996, 1007, 1021, 1056, 1060, 1130, 1137, 1189, 1189, 1218, 1233, 1266, 1311, 1361, 1376, 1402, 1413, 1453, 1455, 1482, 1500, 1518, 1520, 1697, 1718, 3017, 3020, 3052, 3095, 3101, 3158, 3158, 3185, 3189, 3210, 3252, 3840
Zero-point energy: 486 kJ/mol
Entropy at 298.15 K (vibrations below 60 cm^-1 counted as 60): 449.2 J/(mol K)
Rotational constants (GHz): 1.960, 0.751, 0.591

O=C(c1ccnc2cncnc12)N1CN[C@H]2NCC[C@H]2C1, C14H16N6O

Vibrational wavenumbers, cm⁻¹: 29, 42, 50, 64, 101, 140, 159, 173, 191, 195, 263, 294, 320, 356, 394, 411, 423, 445, 450, 487, 518, 525, 544, 574, 597, 622, 646, 674, 698, 739, 749, 784, 821, 840, 844, 852, 856, 881, 907, 926, 936, 943, 952, 972, 991, 1014, 1014, 1043, 1060, 1062, 1096, 1128, 1132, 1146, 1150, 1163, 1205, 1211, 1228, 1231, 1258, 1279, 1288, 1296, 1304, 1320, 1323, 1340, 1358, 1376, 1389, 1391, 1398, 1409, 1415, 1424, 1449, 1481, 1483, 1491, 1494, 1500, 1507, 1519, 1536, 1608, 1624, 1641, 1706, 2997, 3017, 3026, 3036, 3038, 3055, 3084, 3120, 3133, 3138, 3173, 3177, 3192, 3202, 3518, 3604
Zero-point energy: 798 kJ/mol
Entropy at 298.15 K (vibrations below 60 cm^-1 counted as 60): 538.0 J/(mol K)
Rotational constants (GHz): 0.578, 0.248, 0.201

O=C1OC[C@H](O)[C@@H]1[N+](=O)[O-], C4H5NO5

Vibrational wavenumbers, cm⁻¹: 49, 91, 166, 192, 226, 317, 428, 472, 505, 511, 586, 616, 686, 746, 806, 896, 930, 960, 1050, 1077, 1122, 1148, 1204, 1228, 1257, 1286, 1336, 1352, 1390, 1411, 1452, 1523, 1621, 1862, 3088, 3094, 3162, 3176, 3781
Zero-point energy: 280 kJ/mol
Entropy at 298.15 K (vibrations below 60 cm^-1 counted as 60): 382.9 J/(mol K)
Rotational constants (GHz): 1.708, 1.580, 1.003